Conformers (calculated, isolated molecules, atoms numbered as in the SMILES, hydrogens last, ±0.1 kcal/mol)

C=C/C=C(\C(=O)[S@@](C)=O)[N+](=O)[O-]

conformer	shape	relative energy (kcal/mol)
1	C1-C2-C3-C4 179°; C3-C4-C5-O6 51°; C4-C5-S7-C8 -121°; C3-C4-N10-O11 -161°	0.00
2	C1-C2-C3-C4 -180°; C3-C4-C5-O6 -45°; C4-C5-S7-C8 -128°; C3-C4-N10-O11 162°	0.42
3	C1-C2-C3-C4 -179°; C3-C4-C5-O6 -47°; C4-C5-S7-C8 -127°; C3-C4-N10-O11 -14°	0.42

19
C=C/C=C(\C(=O)[S@@](C)=O)[N+](=O)[O-] conformer 1, 0.00 kcal/mol
C 0.7593 0.6026 3.6576
C 0.2525 0.2492 2.4692
C 0.6394 0.9412 1.2599
C 0.2010 0.6422 0.0304
C -0.7191 -0.4730 -0.3260
O -1.7767 -0.6876 0.2016
S 0.0050 -1.7419 -1.4668
C -1.2321 -1.5194 -2.7534
O 1.3102 -1.2471 -1.9491
N 0.6207 1.4550 -1.1024
O -0.0925 1.3553 -2.0966
O 1.5791 2.1936 -0.9897
H 0.4759 0.0870 4.5624
H 1.4669 1.4160 3.7434
H -0.4630 -0.5580 2.3949
H 1.3473 1.7580 1.3381
H -1.0472 -2.2917 -3.4950
H -1.1144 -0.5273 -3.1788
H -2.2122 -1.6541 -2.2996

19
C=C/C=C(\C(=O)[S@@](C)=O)[N+](=O)[O-] conformer 2, 0.42 kcal/mol
C 0.1292 -0.3023 3.3625
C 0.2480 0.0598 2.0781
C -0.9234 0.2525 1.2527
C -0.9145 0.6037 -0.0402
C 0.2976 0.8187 -0.8758
O 1.2638 1.4395 -0.5248
S 0.2585 -0.0821 -2.5048
C 1.8743 -0.8280 -2.2288
O -0.7520 -1.1531 -2.3510
N -2.1792 0.8209 -0.7304
O -2.0893 1.4518 -1.7794
O -3.2127 0.4259 -0.2268
H 0.9978 -0.4480 3.9865
H -0.8429 -0.4557 3.8110
H 1.2220 0.2279 1.6410
H -1.8969 0.0908 1.7008
H 2.0986 -1.4030 -3.1230
H 1.8160 -1.4832 -1.3624
H 2.6051 -0.0360 -2.0851

19
C=C/C=C(\C(=O)[S@@](C)=O)[N+](=O)[O-] conformer 3, 0.42 kcal/mol
C -1.8381 1.7058 2.2214
C -0.8691 1.1838 1.4579
C -0.9400 1.2562 0.0155
C -0.0372 0.7419 -0.8300
C 1.1775 -0.0265 -0.4440
O 1.9475 0.3032 0.4160
S 1.3474 -1.6557 -1.3295
C 1.5208 -2.5659 0.2156
O 0.0048 -1.9638 -1.8708
N -0.2074 0.9285 -2.2646
O -1.2738 1.3214 -2.6961
O 0.7981 0.7073 -2.9329
H -2.6945 2.1965 1.7792
H -1.7914 1.6537 3.2986
H -0.0099 0.7080 1.9093
H -1.7948 1.7503 -0.4313
H 0.6096 -2.4493 0.7986
H 2.3898 -2.1882 0.7487
H 1.6607 -3.6072 -0.0618

O=C(NOc1ccccc1)Nc1ccc(F)cc1

conformer	shape	relative energy (kcal/mol)
1	O1-C2-N3-O4 158°; C2-N3-O4-C5 119°; N3-O4-C5-C6 -5°; O1-C2-N11-C12 0°; C2-N11-C12-C13 5°	0.00
2	O1-C2-N3-O4 159°; C2-N3-O4-C5 116°; N3-O4-C5-C6 174°; O1-C2-N11-C12 1°; C2-N11-C12-C13 1°	0.01
3	O1-C2-N3-O4 -158°; C2-N3-O4-C5 -117°; N3-O4-C5-C6 178°; O1-C2-N11-C12 -1°; C2-N11-C12-C13 -5°	0.04
4	O1-C2-N3-O4 -143°; C2-N3-O4-C5 -132°; N3-O4-C5-C6 -14°; O1-C2-N11-C12 -159°; C2-N11-C12-C13 52°	3.42
5	O1-C2-N3-O4 -154°; C2-N3-O4-C5 82°; N3-O4-C5-C6 -107°; O1-C2-N11-C12 0°; C2-N11-C12-C13 5°	4.74

O=Cc1cccc(C(=O)OCCO)c1

conformer	shape	relative energy (kcal/mol)
1	O1-C2-C3-C4 -1°; C6-C7-C8-O9 -179°; C7-C8-O10-C11 -175°; C8-O10-C11-C12 -73°; O10-C11-C12-O13 94°; hydrogen bond O13-H···O9 1.93 Å	0.00
2	O1-C2-C3-C4 -1°; C6-C7-C8-O9 -1°; C7-C8-O10-C11 176°; C8-O10-C11-C12 73°; O10-C11-C12-O13 -94°; hydrogen bond O13-H···O9 1.93 Å	0.02
3	O1-C2-C3-C4 -180°; C6-C7-C8-O9 -1°; C7-C8-O10-C11 -179°; C8-O10-C11-C12 180°; O10-C11-C12-O13 -64°	0.34
4	O1-C2-C3-C4 0°; C6-C7-C8-O9 -5°; C7-C8-O10-C11 -180°; C8-O10-C11-C12 85°; O10-C11-C12-O13 62°	0.55
5	O1-C2-C3-C4 -180°; C6-C7-C8-O9 -174°; C7-C8-O10-C11 -180°; C8-O10-C11-C12 -85°; O10-C11-C12-O13 -62°	1.23

NC(=O)c1cc(C(F)(F)F)[nH]n1

conformer	shape	relative energy (kcal/mol)
1	H13-N1-C2-O3 1°; N1-C2-C4-C5 -180°; C5-C6-C7-F8 -179°	0.00
2	H13-N1-C2-O3 -10°; N1-C2-C4-C5 21°; C5-C6-C7-F8 59°	6.02

16
NC(=O)c1cc(C(F)(F)F)[nH]n1 conformer 1, 0.00 kcal/mol
N 2.8128 -1.2546 -0.9672
C 1.6279 -0.8457 -1.4728
O 1.3341 -0.8846 -2.6524
C 0.6688 -0.3301 -0.4624
C -0.6266 0.1538 -0.7157
C -1.0940 0.5042 0.5264
C -2.3949 1.0801 0.9666
F -2.3885 1.2695 2.2951
F -3.4195 0.2787 0.6789
F -2.6403 2.2566 0.3921
N -0.1102 0.2288 1.4157
N 0.9747 -0.2805 0.8346
H 3.5121 -1.5961 -1.5985
H 2.9999 -1.1755 0.0148
H -1.1234 0.2244 -1.6651
H -0.1327 0.3711 2.4099

16
NC(=O)c1cc(C(F)(F)F)[nH]n1 conformer 2, 6.02 kcal/mol
N 1.1571 -2.7578 0.3549
C 0.0053 -2.4082 -0.2960
O -0.6754 -3.2000 -0.9071
C -0.3081 -0.9528 -0.2315
C 0.5600 0.1287 0.0309
C -0.2519 1.2342 -0.0448
C 0.0410 2.6854 0.1103
F 0.9428 3.1090 -0.7748
F 0.5165 2.9717 1.3230
F -1.0756 3.4046 -0.0684
N -1.4950 0.7853 -0.3277
N -1.5563 -0.5386 -0.4479
H 1.3310 -3.7440 0.4347
H 1.5155 -2.1677 1.0822
H 1.6205 0.1143 0.2065
H -2.3274 1.3359 -0.4445

CSc1cccc(CCC(C)=O)c1

conformer	shape	relative energy (kcal/mol)
1	C1-S2-C3-C4 178°; C6-C7-C8-C9 -87°; C7-C8-C9-C10 -73°; C8-C9-C10-C11 158°	0.00
2	C1-S2-C3-C4 0°; C6-C7-C8-C9 94°; C7-C8-C9-C10 -74°; C8-C9-C10-C11 158°	0.66
3	C1-S2-C3-C4 68°; C6-C7-C8-C9 95°; C7-C8-C9-C10 -73°; C8-C9-C10-C11 158°	1.50

CS/C=N\C(=O)CC(F)F

conformer	shape	relative energy (kcal/mol)
1	C1-S2-C3-N4 -169°; C3-N4-C5-O6 -68°; N4-C5-C7-C8 -167°; C5-C7-C8-F9 72°	0.00
2	C1-S2-C3-N4 -167°; C3-N4-C5-O6 -74°; N4-C5-C7-C8 165°; C5-C7-C8-F9 168°	0.33
3	C1-S2-C3-N4 -5°; C3-N4-C5-O6 -57°; N4-C5-C7-C8 58°; C5-C7-C8-F9 -178°	1.00

17
CS/C=N\C(=O)CC(F)F conformer 1, 0.00 kcal/mol
C 0.3435 -0.2568 -3.5176
S 0.6907 0.3369 -1.8489
C 0.5857 -1.1854 -0.9991
N 0.5466 -1.3451 0.2612
C 0.6144 -0.2340 1.1150
O 1.6017 0.4512 1.2332
C -0.6266 -0.0568 1.9573
C -0.6631 1.2945 2.6169
F -0.9089 2.2506 1.6852
F -1.6919 1.3326 3.5064
H 1.0480 -1.0351 -3.7984
H -0.6780 -0.6144 -3.6025
H 0.4802 0.5950 -4.1782
H 0.5555 -2.0665 -1.6360
H -0.6320 -0.8347 2.7212
H -1.5211 -0.1878 1.3490
H 0.2552 1.5558 3.1353

17
CS/C=N\C(=O)CC(F)F conformer 2, 0.33 kcal/mol
C -2.1809 1.8935 2.1184
S -1.7081 0.5484 1.0121
C -0.1099 0.2227 1.6476
N 0.7835 -0.4888 1.0933
C 0.5258 -1.1005 -0.1447
O -0.1857 -2.0677 -0.2646
C 1.2609 -0.4525 -1.2935
C 1.2569 -1.3150 -2.5266
F 1.6956 -0.5828 -3.5870
F 2.1259 -2.3441 -2.3671
H -2.0937 1.5790 3.1550
H -3.2229 2.1131 1.9042
H -1.5823 2.7805 1.9349
H 0.1048 0.6776 2.6118
H 2.2868 -0.2265 -1.0089
H 0.7609 0.4930 -1.5149
H 0.2825 -1.7298 -2.7700

17
CS/C=N\C(=O)CC(F)F conformer 3, 1.00 kcal/mol
C -1.9063 1.4125 -1.1972
S -0.5893 1.6886 -2.3881
C 0.8237 0.9270 -1.7300
N 1.0784 0.3487 -0.6265
C 0.3036 0.3745 0.5313
O -0.0224 1.3947 1.0938
C 0.0348 -1.0013 1.0981
C 1.3110 -1.7401 1.4203
F 1.0033 -2.9838 1.8747
F 1.9726 -1.1020 2.4173
H -2.8198 1.6848 -1.7195
H -1.7701 2.0238 -0.3116
H -1.9564 0.3605 -0.9266
H 1.6156 0.9516 -2.4756
H -0.5567 -0.9057 2.0049
H -0.5080 -1.5952 0.3613
H 1.9860 -1.8386 0.5736